One bond to hydrogen stretched or pressed: calculated positions (Å) and forces (eV/Å, ±0.009); atoms in the order of the SMILES, hydrogens last

molecule,bond,relaxed length (Å),length (Å),"force on H, away from its neighbour (eV/Å)",energy above the relaxed shape (eV)
P/C=C\c1ccco1,C2–H11,1.082,1.191,-2.743,0.165
N#CC(N)(C#N)CC(N)=O,N9–H16,1.004,1.206,-5.146,0.637

P/C=C\c1ccco1

atom x y z Fx Fy Fz
P1 -1.066 -2.109 -1.421 -0.023 -0.056 0.041
C2 -0.963 -1.874 0.380 -0.997 -1.956 1.342
C3 -0.360 -0.883 1.058 -0.035 -0.084 0.126
C4 0.288 0.283 0.516 0.015 0.044 -0.039
C5 0.900 1.342 1.124 -0.011 -0.029 -0.024
C6 1.384 2.186 0.080 0.002 -0.019 0.004
C7 1.035 1.582 -1.082 -0.018 -0.003 -0.007
O8 0.366 0.424 -0.840 0.005 -0.005 0.012
H9 -1.702 -0.904 -1.776 -0.003 0.007 0.007
H10 -2.261 -2.860 -1.394 0.007 0.005 -0.007
H11 -1.411 -2.770 1.025 1.046 2.068 -1.467
H12 -0.338 -0.932 2.140 0.003 0.008 -0.007
H13 0.992 1.490 2.185 -0.001 0.004 0.017
H14 1.920 3.112 0.178 0.004 0.013 0.003
H15 1.176 1.832 -2.117 0.007 0.003 0.001

N#CC(N)(C#N)CC(N)=O

atom x y z Fx Fy Fz
N1 3.460 0.074 -0.221 0.049 -0.001 -0.013
C2 2.358 0.027 0.122 -0.069 0.004 0.019
C3 0.936 -0.017 0.529 0.012 -0.008 0.007
N4 0.710 1.018 1.521 0.027 0.001 0.005
C5 0.651 -1.395 1.013 0.003 0.027 -0.016
N6 0.415 -2.459 1.398 -0.003 -0.026 0.011
C7 0.089 0.262 -0.725 0.025 -0.006 -0.082
C8 -1.400 0.135 -0.451 -0.354 -0.038 -0.011
N9 -2.154 -0.121 -1.544 -4.709 -0.342 0.645
O10 -1.878 0.288 0.657 0.041 0.020 0.088
H11 1.281 0.853 2.340 -0.011 -0.002 -0.010
H12 -0.269 0.986 1.782 -0.016 -0.001 -0.001
H13 0.300 1.286 -1.034 -0.001 -0.008 0.008
H14 0.394 -0.411 -1.526 0.001 0.012 0.016
H15 -1.747 -0.322 -2.436 -0.094 -0.051 -0.119
H16 -3.347 -0.221 -1.402 5.100 0.418 -0.546